# Conformers, computed (gas phase, atoms numbered as in the SMILES, hydrogens last, ±0.004 eV)

## O=C=CC1CCC1

conformer: shape | relative energy (eV)
- 1: C2-C3-C4-C5 -127° | 0.000
- 2: C2-C3-C4-C5 54° | 0.054
- 3: C2-C3-C4-C5 131° | 0.074

## CO[C@@H]1CCc2nc(CCSC)cnc2[C@@H]1OCc1cncnc1

- 1: C1-O2-C3-C4 -174°; N7-C8-C9-C10 65°; C8-C9-C10-S11 65°; C9-C10-S11-C12 -178°; C15-C16-O17-C18 75° | 0.000
- 2: C1-O2-C3-C4 -159°; N7-C8-C9-C10 73°; C8-C9-C10-S11 -176°; C9-C10-S11-C12 -69°; C15-C16-O17-C18 93° | 0.018
- 3: C1-O2-C3-C4 -175°; N7-C8-C9-C10 66°; C8-C9-C10-S11 -178°; C9-C10-S11-C12 177°; C15-C16-O17-C18 74° | 0.018
- 4: C1-O2-C3-C4 -79°; N7-C8-C9-C10 68°; C8-C9-C10-S11 64°; C9-C10-S11-C12 -88°; C15-C16-O17-C18 86° | 0.019
- 5: C1-O2-C3-C4 180°; N7-C8-C9-C10 58°; C8-C9-C10-S11 66°; C9-C10-S11-C12 -175°; C15-C16-O17-C18 78° | 0.058

## CO[C@@H]1CCc2nc(CCSC)cnc2[C@H]1OCc1cncnc1

- 1: C1-O2-C3-C4 -162°; N7-C8-C9-C10 68°; C8-C9-C10-S11 65°; C9-C10-S11-C12 -179°; C15-C16-O17-C18 -71° | 0.000
- 2: C1-O2-C3-C4 -71°; N7-C8-C9-C10 64°; C8-C9-C10-S11 -175°; C9-C10-S11-C12 -71°; C15-C16-O17-C18 -73° | 0.025
- 3: C1-O2-C3-C4 -69°; N7-C8-C9-C10 -22°; C8-C9-C10-S11 -178°; C9-C10-S11-C12 -176°; C15-C16-O17-C18 -73° | 0.063
- 4: C1-O2-C3-C4 -68°; N7-C8-C9-C10 68°; C8-C9-C10-S11 -175°; C9-C10-S11-C12 -69°; C15-C16-O17-C18 -77° | 0.076
- 5: C1-O2-C3-C4 -161°; N7-C8-C9-C10 -66°; C8-C9-C10-S11 176°; C9-C10-S11-C12 71°; C15-C16-O17-C18 -77° | 0.078